# Computed conformers (isolated molecules, atoms numbered as in the SMILES, hydrogens last, from a machine-learned potential, ±0.1 kcal/mol)

## COC(=O)CC(=O)O/N=C\N(C)C

| conformer | shape | ΔE (kcal/mol) |
| --- | --- | --- |
| 1 | C1-O2-C3-O4 1°; O2-C3-C5-C6 157°; C3-C5-C6-O7 117°; C5-C6-O8-N9 -2°; C6-O8-N9-C10 168° | 0.00 |
| 2 | C1-O2-C3-O4 3°; O2-C3-C5-C6 28°; C3-C5-C6-O7 -119°; C5-C6-O8-N9 -2°; C6-O8-N9-C10 180° | 0.03 |
| 3 | C1-O2-C3-O4 -1°; O2-C3-C5-C6 -157°; C3-C5-C6-O7 -117°; C5-C6-O8-N9 2°; C6-O8-N9-C10 -170° | 0.08 |
| 4 | C1-O2-C3-O4 -1°; O2-C3-C5-C6 -155°; C3-C5-C6-O7 -118°; C5-C6-O8-N9 2°; C6-O8-N9-C10 -174° | 0.11 |
| 5 | C1-O2-C3-O4 -5°; O2-C3-C5-C6 -83°; C3-C5-C6-O7 0°; C5-C6-O8-N9 -1°; C6-O8-N9-C10 178° | 0.59 |

## COC(=O)CC(=O)O/N=C/[Si](C)(C)C

| conformer | shape | ΔE (kcal/mol) |
| --- | --- | --- |
| 1 | C1-O2-C3-O4 2°; O2-C3-C5-C6 31°; C3-C5-C6-O7 -122°; C5-C6-O8-N9 -1°; C6-O8-N9-C10 -176° | 0.00 |
| 2 | C1-O2-C3-O4 -2°; O2-C3-C5-C6 -32°; C3-C5-C6-O7 121°; C5-C6-O8-N9 6°; C6-O8-N9-C10 -176° | 0.27 |
| 3 | C1-O2-C3-O4 -2°; O2-C3-C5-C6 158°; C3-C5-C6-O7 116°; C5-C6-O8-N9 3°; C6-O8-N9-C10 180° | 0.43 |
| 4 | C1-O2-C3-O4 -5°; O2-C3-C5-C6 -83°; C3-C5-C6-O7 -1°; C5-C6-O8-N9 0°; C6-O8-N9-C10 -180° | 1.54 |
| 5 | C1-O2-C3-O4 -5°; O2-C3-C5-C6 -80°; C3-C5-C6-O7 -4°; C5-C6-O8-N9 178°; C6-O8-N9-C10 176° | 1.88 |

## CO/C=N/OC(=O)CB(O)O

| conformer | shape | ΔE (kcal/mol) |
| --- | --- | --- |
| 1 | C1-O2-C3-N4 0°; C3-N4-O5-C6 163°; N4-O5-C6-O7 -4°; O5-C6-C8-B9 148°; C6-C8-B9-O10 -162°; hydrogen bond O11-H···O7 1.93 Å | 0.00 |
| 2 | C1-O2-C3-N4 0°; C3-N4-O5-C6 158°; N4-O5-C6-O7 175°; O5-C6-C8-B9 78°; C6-C8-B9-O10 -60°; hydrogen bond O10-H···N4 1.91 Å | 2.45 |
| 3 | C1-O2-C3-N4 0°; C3-N4-O5-C6 162°; N4-O5-C6-O7 -3°; O5-C6-C8-B9 138°; C6-C8-B9-O10 -158°; hydrogen bond O11-H···O7 1.96 Å | 3.01 |

## CO/C=N\OC(=O)CC1CCC1

| conformer | shape | ΔE (kcal/mol) |
| --- | --- | --- |
| 1 | C1-O2-C3-N4 -180°; C3-N4-O5-C6 -169°; N4-O5-C6-O7 6°; O5-C6-C8-C9 -157°; C6-C8-C9-C10 71° | 0.00 |
| 2 | C1-O2-C3-N4 180°; C3-N4-O5-C6 180°; N4-O5-C6-O7 -179°; O5-C6-C8-C9 178°; C6-C8-C9-C10 -71° | 0.29 |
| 3 | C1-O2-C3-N4 -180°; C3-N4-O5-C6 -173°; N4-O5-C6-O7 2°; O5-C6-C8-C9 -63°; C6-C8-C9-C10 -62° | 0.45 |
| 4 | C1-O2-C3-N4 -179°; C3-N4-O5-C6 -177°; N4-O5-C6-O7 0°; O5-C6-C8-C9 -98°; C6-C8-C9-C10 53° | 0.56 |